## Computed electron affinities of radicals (isolated molecules, 298.15 K, machine-learned potential, ±0.5 kcal/mol)

radical: anion; electron affinity (kcal/mol)
[NH]C(=O)c1nc(C(F)(F)F)cs1: [NH-]C(=O)c1nc(C(F)(F)F)cs1; 83.7